Computed bonds broken and formed (gas phase, 298.15 K, bond dissociation enthalpies in kJ/mol, from a machine-learned potential, ±2 kJ/mol)

CC(=O)OC1CN([N+](=O)[O-])CCO1 + hydrogen bromide (Br) → CC(=O)OBr + O=[N+]([O-])N1CCOCC1; broken O-C in CC(=O)OC1CN([N+](=O)[O-])CCO1 376, Br-H in hydrogen bromide (Br) 365; formed O-Br in CC(=O)OBr 178, C-H in O=[N+]([O-])N1CCOCC1 408; ΔH 741 - 586 = 155 kJ/mol